Reaction thermochemistry, computed (gas phase, 298.15 K, ±0.8 kcal/mol)

reaction	type	ΔH (kcal/mol)
COC(=O)c1cc(F)cc(S)c1 + chlorine (ClCl) -> COC(=O)c1cc(S)cc(F)c1Cl + hydrogen chloride (Cl)	chlorination of the aromatic ring	-21.1
COC(=O)c1cc(F)cc(S)c1 + chlorine (ClCl) -> O=C(OCCl)c1cc(F)cc(S)c1 + hydrogen chloride (Cl)	chlorination of a saturated carbon	-26.4
COC(=O)c1cc(F)cc(S)c1 + nitric acid (O[N+](=O)[O-]) -> COC(=O)c1cc(S)cc(F)c1[N+](=O)[O-] + water (O)	nitration of the aromatic ring with nitric acid	-18.5
COC(=O)c1cc(F)cc(S)c1 + chlorine (ClCl) -> COC(=O)c1cc(F)cc(S)c1Cl + hydrogen chloride (Cl)	chlorination of the aromatic ring	-22.9
COC(=O)c1cc(F)cc(S)c1 + water (O) -> methanol (CO) + O=C(O)c1cc(F)cc(S)c1	hydrolysis of the C(=O)-O bond	5.2
COC(=O)c1cc(F)cc(S)c1 + methane (C) -> methyl formate (COC=O) + Cc1cc(F)cc(S)c1	exchange of groups with methane	9.0
COC(=O)c1cc(F)cc(S)c1 + nitric acid (O[N+](=O)[O-]) -> COC(=O)c1cc(F)cc(S)c1[N+](=O)[O-] + water (O)	nitration of the aromatic ring with nitric acid	-21.4
COC(=O)c1cc(N)cc(C(C)=O)c1 + hydrogen cyanide (C#N) -> COC(=O)c1cc(N)cc(C(C)(O)C#N)c1	addition of hydrogen cyanide to the carbonyl group	-7.6
COC(=O)c1cc(N)cc(C(C)=O)c1 + nitric acid (O[N+](=O)[O-]) -> COC(=O)c1cc(C(C)=O)cc(N)c1[N+](=O)[O-] + water (O)	nitration of the aromatic ring with nitric acid	-24.2
COC(=O)c1cc(N)cc(C(C)=O)c1 + water (O) -> CC(=O)c1cc(N)cc(C(=O)O)c1 + methanol (CO)	hydrolysis of the C(=O)-O bond	5.1
COC(=O)c1cc(N)cc(C(C)=O)c1 + methane (C) -> CC(=O)c1cc(C)cc(N)c1 + methyl formate (COC=O)	exchange of groups with methane	10.0
COC(=O)c1cc(N)cc(C(C)=O)c1 + methylamine (CN) -> CN=C(C)c1cc(N)cc(C(=O)OC)c1 + water (O)	imine formation with methylamine	0.2
COC(=O)c1cc(N)cc(C(C)=O)c1 + chlorine (ClCl) -> CC(=O)c1cc(N)cc(C(=O)OCCl)c1 + hydrogen chloride (Cl)	chlorination of a saturated carbon	-28.0
COC(=O)c1cc(N)cc(C(C)=O)c1 + methane (C) -> acetaldehyde (CC=O) + COC(=O)c1cc(C)cc(N)c1	exchange of groups with methane	10.5
COC(=O)c1cc(N)cc(C(C)=O)c1 + hydroxylamine (NO) -> COC(=O)c1cc(N)cc(C(C)=NO)c1 + water (O)	oxime formation	-9.8